Conformers (calculated, gas phase, atoms numbered as in the SMILES, hydrogens last, ±0.1 kcal/mol):

c1cc(OCc2cnn[nH]2)cs1

| conformer | shape | ΔE (kcal/mol) |
| --- | --- | --- |
| 1 | C2-C3-O4-C5 -175°; C3-O4-C5-C6 -74°; O4-C5-C6-C7 152° | 0.00 |
| 2 | C2-C3-O4-C5 -179°; C3-O4-C5-C6 178°; O4-C5-C6-C7 150° | 0.12 |
| 3 | C2-C3-O4-C5 -10°; C3-O4-C5-C6 77°; O4-C5-C6-C7 -154° | 1.52 |
| 4 | C2-C3-O4-C5 -1°; C3-O4-C5-C6 179°; O4-C5-C6-C7 150° | 1.91 |

C[Si](C)(C)/C=C/O

| conformer | shape | ΔE (kcal/mol) |
| --- | --- | --- |
| 1 | C1-Si2-C5-C6 119°; C5-C6-O7-H19 0° | 0.00 |
| 2 | C1-Si2-C5-C6 0°; C5-C6-O7-H19 180° | 1.52 |

C[Si](C)(C)/C=C\O

| conformer | shape | ΔE (kcal/mol) |
| --- | --- | --- |
| 1 | C1-Si2-C5-C6 60°; C5-C6-O7-H19 0° | 0.00 |
| 2 | C1-Si2-C5-C6 60°; C5-C6-O7-H19 180° | 0.02 |